## Calculated geometry and vibrations (isolated molecules, Å, at the energy minimum)

### NC(=O)c1ccc(C(F)(F)F)nc1, C7H5F3N2O

Harmonic vibrations (cm^-1): 29, 61, 67, 140, 192, 239, 264, 337, 356, 402, 411, 454, 479, 513, 558, 587, 602, 639, 653, 745, 749, 805, 824, 886, 961, 1014, 1043, 1098, 1108, 1144, 1162, 1210, 1212, 1281, 1333, 1364, 1390, 1419, 1532, 1621, 1632, 1650, 1764, 3174, 3213, 3232, 3599, 3732
Zero-point energy: 316.3 kJ/mol
Entropy at 298.15 K (vibrations below 60 cm^-1 counted as 60): 438.8 J/(mol K)
Rotational constants (GHz): 2.322, 0.386, 0.353

18
NC(=O)c1ccc(C(F)(F)F)nc1
F -0.276 -2.124 3.187
C -0.626 1.194 0.063
C -1.186 0.395 1.049
C 0.424 0.689 -0.695
H 1.663 -0.039 -2.871
H -0.976 2.197 -0.130
C -0.653 -0.873 1.234
F -1.642 -2.944 1.741
H 2.081 1.518 -3.466
N 1.762 0.945 -2.705
C -1.203 -1.809 2.285
O 0.864 2.774 -1.724
C 0.887 -0.595 -0.410
C 1.021 1.570 -1.750
H -2.007 0.741 1.657
N 0.365 -1.371 0.537
F -2.230 -1.255 2.940
H 1.733 -1.014 -0.941

### F[C@@H](Cc1ccco1)c1cccs1, C10H9FOS

Harmonic vibrations (cm^-1): 24, 31, 42, 103, 132, 170, 258, 313, 348, 404, 452, 541, 595, 609, 633, 649, 673, 714, 744, 757, 766, 818, 846, 870, 878, 900, 917, 930, 958, 1025, 1042, 1058, 1066, 1101, 1110, 1169, 1184, 1231, 1245, 1258, 1284, 1318, 1358, 1373, 1413, 1425, 1476, 1486, 1552, 1584, 1650, 3056, 3079, 3116, 3209, 3227, 3254, 3258, 3269, 3292
Zero-point energy: 438.1 kJ/mol
Entropy at 298.15 K (vibrations below 60 cm^-1 counted as 60): 447.1 J/(mol K)
Rotational constants (GHz): 1.079, 0.547, 0.447

22
F[C@@H](Cc1ccco1)c1cccs1
C 1.562 -1.034 0.061
H -2.066 -1.276 -2.955
H -2.432 2.279 2.008
C -1.108 -0.945 -2.586
C -0.510 -1.408 -1.383
C -0.383 1.780 1.204
C -1.599 1.602 1.941
H -0.514 0.458 -4.172
H 2.138 1.012 0.343
H 1.147 -1.855 0.647
C 0.710 -0.840 -1.144
C 1.686 0.213 0.930
H -0.961 -2.123 -0.711
H -2.144 -0.163 3.194
C 0.364 0.670 1.424
H 2.352 -0.017 1.763
F 2.853 -1.403 -0.315
H -0.102 2.616 0.589
S 1.134 0.267 -2.390
O -0.306 -0.192 2.243
C -1.497 0.396 2.545
C -0.324 -0.035 -3.234